# Conformers (calculated, gas phase, atoms numbered as in the SMILES, hydrogens last, ±0.004 eV)

## C=C[C@@H](CCl)N/C=C\Cl

| conformer | shape | relative energy (eV) |
| --- | --- | --- |
| 1 | C1-C2-C3-C4 114°; C2-C3-C4-Cl5 -179°; C2-C3-N6-C7 62°; C3-N6-C7-C8 151° | 0.000 |
| 2 | C1-C2-C3-C4 118°; C2-C3-C4-Cl5 64°; C2-C3-N6-C7 64°; C3-N6-C7-C8 -152° | 0.027 |
| 3 | C1-C2-C3-C4 108°; C2-C3-C4-Cl5 63°; C2-C3-N6-C7 165°; C3-N6-C7-C8 148° | 0.076 |
| 4 | C1-C2-C3-C4 7°; C2-C3-C4-Cl5 68°; C2-C3-N6-C7 71°; C3-N6-C7-C8 -150° | 0.092 |

## C=C[C@@H](CCl)N/C=C/NC(C)=O

| conformer | shape | relative energy (eV) |
| --- | --- | --- |
| 1 | C1-C2-C3-C4 108°; C2-C3-C4-Cl5 63°; C2-C3-N6-C7 169°; C3-N6-C7-C8 -17°; C7-C8-N9-C10 -172° | 0.000 |
| 2 | C1-C2-C3-C4 115°; C2-C3-C4-Cl5 -178°; C2-C3-N6-C7 66°; C3-N6-C7-C8 140°; C7-C8-N9-C10 6° | 0.001 |
| 3 | C1-C2-C3-C4 3°; C2-C3-C4-Cl5 70°; C2-C3-N6-C7 166°; C3-N6-C7-C8 -18°; C7-C8-N9-C10 -173° | 0.002 |
| 4 | C1-C2-C3-C4 98°; C2-C3-C4-Cl5 -180°; C2-C3-N6-C7 75°; C3-N6-C7-C8 -11°; C7-C8-N9-C10 175° | 0.012 |
| 5 | C1-C2-C3-C4 10°; C2-C3-C4-Cl5 -175°; C2-C3-N6-C7 -71°; C3-N6-C7-C8 21°; C7-C8-N9-C10 173° | 0.051 |

## C=C[C@@H](CCl)N/C=C/O

| conformer | shape | relative energy (eV) |
| --- | --- | --- |
| 1 | C1-C2-C3-C4 114°; C2-C3-C4-Cl5 -178°; C2-C3-N6-C7 68°; C3-N6-C7-C8 123°; C7-C8-O9-H19 0° | 0.000 |
| 2 | C1-C2-C3-C4 98°; C2-C3-C4-Cl5 -179°; C2-C3-N6-C7 75°; C3-N6-C7-C8 -10°; C7-C8-O9-H19 -3° | 0.009 |
| 3 | C1-C2-C3-C4 95°; C2-C3-C4-Cl5 -179°; C2-C3-N6-C7 75°; C3-N6-C7-C8 -10°; C7-C8-O9-H19 153° | 0.030 |
| 4 | C1-C2-C3-C4 113°; C2-C3-C4-Cl5 -178°; C2-C3-N6-C7 67°; C3-N6-C7-C8 129°; C7-C8-O9-H19 -155° | 0.041 |
| 5 | C1-C2-C3-C4 107°; C2-C3-C4-Cl5 65°; C2-C3-N6-C7 65°; C3-N6-C7-C8 12°; C7-C8-O9-H19 -3° | 0.049 |

## C=C[C@@H](CCl)N/C=C\O

| conformer | shape | relative energy (eV) |
| --- | --- | --- |
| 1 | C1-C2-C3-C4 109°; C2-C3-C4-Cl5 -178°; C2-C3-N6-C7 68°; C3-N6-C7-C8 -127°; C7-C8-O9-H19 0° | 0.000 |
| 2 | C1-C2-C3-C4 123°; C2-C3-C4-Cl5 64°; C2-C3-N6-C7 60°; C3-N6-C7-C8 126°; C7-C8-O9-H19 0° | 0.025 |
| 3 | C1-C2-C3-C4 115°; C2-C3-C4-Cl5 57°; C2-C3-N6-C7 164°; C3-N6-C7-C8 113°; C7-C8-O9-H19 -1° | 0.027 |
| 4 | C1-C2-C3-C4 113°; C2-C3-C4-Cl5 -178°; C2-C3-N6-C7 65°; C3-N6-C7-C8 144°; C7-C8-O9-H19 -172° | 0.071 |
| 5 | C1-C2-C3-C4 117°; C2-C3-C4-Cl5 64°; C2-C3-N6-C7 62°; C3-N6-C7-C8 -144°; C7-C8-O9-H19 169° | 0.104 |

## C=C[C@@H](CCl)N/C=C/OC(C)=O

| conformer | shape | relative energy (eV) |
| --- | --- | --- |
| 1 | C1-C2-C3-C4 103°; C2-C3-C4-Cl5 180°; C2-C3-N6-C7 76°; C3-N6-C7-C8 -12°; C7-C8-O9-C10 -178° | 0.000 |
| 2 | C1-C2-C3-C4 4°; C2-C3-C4-Cl5 69°; C2-C3-N6-C7 165°; C3-N6-C7-C8 -17°; C7-C8-O9-C10 -172° | 0.069 |
| 3 | C1-C2-C3-C4 117°; C2-C3-C4-Cl5 -74°; C2-C3-N6-C7 155°; C3-N6-C7-C8 12°; C7-C8-O9-C10 -167° | 0.074 |
| 4 | C1-C2-C3-C4 -122°; C2-C3-C4-Cl5 67°; C2-C3-N6-C7 69°; C3-N6-C7-C8 -147°; C7-C8-O9-C10 -178° | 0.085 |
| 5 | C1-C2-C3-C4 -139°; C2-C3-C4-Cl5 -172°; C2-C3-N6-C7 -76°; C3-N6-C7-C8 25°; C7-C8-O9-C10 161° | 0.100 |

## C=C[C@@H](CCl)N/C=C\OC(C)=O

| conformer | shape | relative energy (eV) |
| --- | --- | --- |
| 1 | C1-C2-C3-C4 113°; C2-C3-C4-Cl5 -178°; C2-C3-N6-C7 65°; C3-N6-C7-C8 147°; C7-C8-O9-C10 -180° | 0.000 |
| 2 | C1-C2-C3-C4 118°; C2-C3-C4-Cl5 64°; C2-C3-N6-C7 62°; C3-N6-C7-C8 -149°; C7-C8-O9-C10 -179° | 0.034 |
| 3 | C1-C2-C3-C4 1°; C2-C3-C4-Cl5 -176°; C2-C3-N6-C7 -64°; C3-N6-C7-C8 -144°; C7-C8-O9-C10 178° | 0.048 |
| 4 | C1-C2-C3-C4 108°; C2-C3-C4-Cl5 64°; C2-C3-N6-C7 169°; C3-N6-C7-C8 142°; C7-C8-O9-C10 -179° | 0.068 |
| 5 | C1-C2-C3-C4 117°; C2-C3-C4-Cl5 64°; C2-C3-N6-C7 61°; C3-N6-C7-C8 35°; C7-C8-O9-C10 180° | 0.095 |